## (AlP)18 clusters by shape (machine-learned potential, ±0.4 kcal/mol), computed

| shape | neighbours per atom | length × width × height (Å) | energy above the lowest of the shapes tried (kcal/mol) |
| --- | --- | --- | --- |
| hollow cage | 3.0 | 9.8 × 7.3 × 6.3 | 0.0 |
| stack of 6 rings of 6 atoms | 3.7 | 12.0 × 5.2 × 4.6 | 99.8 |

Lowest (Å):
P (0.34, 2.40, -4.90); Al (-1.57, 1.19, -4.38); Al (-0.23, 2.94, -2.72); P (-2.50, 2.62, -2.83); Al (1.83, 0.79, -4.37); P (-2.21, -0.91, -4.92); Al (-0.21, -1.96, -4.38); P (1.94, -1.46, -4.90); P (1.08, 3.45, -0.92); P (3.54, 0.88, -2.81); Al (2.55, 1.69, -0.92); Al (-2.73, 1.36, -0.95); Al (-0.19, 3.05, 0.95); P (-2.44, 2.65, 0.94); Al (-2.42, -1.68, -2.74); P (-3.53, -0.79, -0.95); P (-1.00, -3.48, -2.84); Al (2.68, -1.26, -2.71); P (2.44, -2.65, -0.93); Al (0.19, -3.05, -0.94); P (3.51, 0.79, 0.97); Al (2.73, -1.37, 0.96); P (0.99, 3.48, 2.85); Al (2.41, 1.67, 2.75); Al (-2.68, 1.26, 2.73); Al (0.20, 1.96, 4.39); P (-1.94, 1.46, 4.92); Al (-2.56, -1.69, 0.94); P (-3.54, -0.88, 2.82); P (-1.09, -3.44, 0.94); P (2.50, -2.62, 2.85); Al (0.22, -2.94, 2.73); P (2.20, 0.91, 4.93); Al (1.56, -1.19, 4.40); Al (-1.84, -0.80, 4.38); P (-0.34, -2.40, 4.92)


## (CsF)2 clusters by shape (±0.017 eV)

shape,neighbours per atom,length × width × height (Å),energy above the lowest (eV)
flat ring,2.0,3.1 × 2.6 × 0.0,0.00
chain,1.5,7.7 × 0.1 × 0.0,1.14

Lowest (Å):
Cs (-0.32, -3.09, -0.17); F (1.74, -2.09, 1.04); F (-1.19, -0.74, 0.50); Cs (0.86, 0.26, 1.71)


## CdTe clusters by size (errors not measured)

| units | neighbours per atom | mean bond (Å) | binding energy per unit, from single units (kJ/mol) |
| --- | --- | --- | --- |
| 2 | 2.0 | 2.71 | 159 |
| 3 | 2.0 | 2.64 | 233 |
| 4 | 2.0 | 2.62 | 243 |
| 5 | 2.8 | 2.78 | 253 |
| 6 | 3.0 | 2.80 | 273 |
| 8 | 3.0 | 2.78 | 285 |